A distorted molecule: calculated positions (bohr) and forces (hartree/bohr, ±0.00018); atoms in the order of the SMILES, hydrogens last

CCCCOS(=O)(=O)O:

Energy above the relaxed shape: 0.2833 hartree

19
positions, forces
C -3.919 -3.763 -0.855 -0.1196 0.1248 -0.2623
C -3.098 -1.557 -0.030 0.1755 -0.0380 0.0570
C 0.340 -1.958 -0.025 -0.0912 -0.1129 -0.0464
C 1.575 0.024 1.143 0.0660 0.0418 -0.0116
O 1.340 2.190 -0.456 -0.0401 0.0575 -0.0264
S 2.578 4.722 0.496 0.0210 -0.0485 0.1484
O 2.552 4.891 3.313 0.0018 -0.0172 -0.0731
O 1.469 6.820 -0.649 0.0088 0.0117 -0.0488
O 5.564 3.754 -0.024 -0.0371 0.0682 -0.0905
H -5.946 -3.366 -1.277 -0.0058 -0.0113 0.0093
H -3.949 -5.335 -0.257 0.0211 -0.2113 0.0943
H -3.678 -3.743 -3.441 0.0092 -0.0141 0.0727
H -3.045 0.032 -0.825 -0.0183 0.1201 -0.0858
H -3.330 -1.249 1.747 -0.0241 0.0181 0.1202
H 0.398 -1.979 -2.223 0.0182 -0.0103 0.0405
H 0.816 -4.132 1.111 -0.0136 0.0691 -0.0409
H 0.691 0.456 2.851 0.0063 0.0079 0.0383
H 3.607 -0.038 0.822 0.0090 -0.0235 0.0385
H 5.640 4.459 -1.967 0.0130 -0.0319 0.0667